Vibrations, calculated (gas phase, harmonic)

N[C@@H]1N[C@H]2CCNC[C@@H]2O1, C6H13N3O:

Vibrational wavenumbers, cm⁻¹: 49, 163, 208, 275, 293, 334, 361, 407, 452, 500, 508, 551, 645, 707, 761, 824, 831, 846, 899, 908, 944, 973, 990, 1021, 1098, 1111, 1126, 1146, 1167, 1175, 1191, 1208, 1247, 1261, 1296, 1312, 1330, 1351, 1359, 1374, 1384, 1412, 1426, 1436, 1477, 1486, 1497, 1499, 1507, 1664, 2942, 2970, 3030, 3037, 3046, 3050, 3087, 3101, 3110, 3505, 3522, 3564, 3599
Zero-point energy: 541.6 kJ/mol
Entropy at 298.15 K (vibrations below 60 cm^-1 counted as 60): 380.8 J/(mol K)
Rotational constants (GHz): 2.995, 0.958, 0.789

N[C@@H]1N[C@H]2CCNC[C@H]2O1, C6H13N3O:

Vibrational wavenumbers, cm⁻¹: 59, 152, 167, 262, 290, 344, 366, 408, 452, 502, 556, 660, 717, 738, 784, 802, 828, 831, 874, 915, 932, 953, 995, 1005, 1038, 1070, 1088, 1129, 1150, 1182, 1190, 1217, 1242, 1260, 1306, 1331, 1342, 1351, 1361, 1379, 1385, 1396, 1410, 1434, 1477, 1478, 1485, 1498, 1505, 1666, 2963, 3023, 3031, 3039, 3071, 3078, 3090, 3095, 3097, 3506, 3510, 3539, 3601
Zero-point energy: 542.0 kJ/mol
Entropy at 298.15 K (vibrations below 60 cm^-1 counted as 60): 381.2 J/(mol K)
Rotational constants (GHz): 2.814, 1.043, 0.886

CC#C/C=C\[C@@H](O)B(O)O, C6H9BO3:

Vibrational wavenumbers, cm⁻¹: 10, 57, 59, 77, 159, 190, 234, 246, 306, 338, 343, 380, 440, 501, 515, 574, 635, 657, 672, 720, 779, 836, 978, 1018, 1043, 1053, 1059, 1079, 1098, 1159, 1203, 1235, 1314, 1350, 1412, 1415, 1422, 1452, 1490, 1492, 1653, 2285, 2978, 3049, 3124, 3126, 3178, 3196, 3745, 3826, 3857
Zero-point energy: 388.9 kJ/mol
Entropy at 298.15 K (vibrations below 60 cm^-1 counted as 60): 446.1 J/(mol K)
Rotational constants (GHz): 1.968, 0.805, 0.651

CC(C)(C)[C@@H]1CC[C@@H]2CCN[C@@H]2[C@H]1/C=N/O, C13H24N2O:

Vibrational wavenumbers, cm⁻¹: 44, 73, 79, 96, 115, 179, 189, 202, 218, 243, 253, 267, 296, 312, 327, 340, 359, 366, 386, 403, 415, 450, 466, 514, 542, 590, 603, 667, 715, 771, 794, 849, 867, 886, 893, 928, 940, 945, 950, 954, 959, 965, 982, 991, 1023, 1035, 1049, 1059, 1073, 1104, 1111, 1127, 1133, 1168, 1190, 1208, 1227, 1246, 1252, 1262, 1270, 1283, 1289, 1292, 1306, 1315, 1334, 1351, 1364, 1368, 1375, 1386, 1392, 1400, 1403, 1406, 1432, 1442, 1463, 1485, 1491, 1495, 1497, 1502, 1508, 1514, 1523, 1526, 1533, 1706, 2969, 3012, 3024, 3025, 3026, 3030, 3032, 3039, 3052, 3055, 3062, 3064, 3091, 3094, 3095, 3100, 3100, 3108, 3115, 3121, 3122, 3149, 3525, 3847
Zero-point energy: 952.0 kJ/mol
Entropy at 298.15 K (vibrations below 60 cm^-1 counted as 60): 525.8 J/(mol K)
Rotational constants (GHz): 0.636, 0.487, 0.318

CC(C)(C)[C@@H]1CC[C@@H]2CCN[C@H]2[C@H]1/C=N/O, C13H24N2O:

Vibrational wavenumbers, cm⁻¹: 39, 59, 65, 90, 127, 146, 184, 190, 212, 230, 253, 265, 288, 303, 311, 330, 342, 382, 385, 386, 408, 443, 487, 505, 518, 567, 602, 644, 716, 763, 792, 829, 858, 871, 907, 942, 945, 948, 956, 956, 958, 960, 975, 984, 1015, 1038, 1044, 1063, 1098, 1112, 1121, 1127, 1146, 1162, 1181, 1202, 1226, 1243, 1257, 1268, 1280, 1290, 1292, 1306, 1308, 1329, 1342, 1352, 1367, 1378, 1393, 1394, 1401, 1402, 1408, 1412, 1430, 1439, 1453, 1487, 1491, 1491, 1495, 1499, 1510, 1514, 1518, 1525, 1526, 1699, 2980, 3023, 3026, 3027, 3028, 3029, 3034, 3035, 3037, 3038, 3051, 3076, 3090, 3096, 3097, 3100, 3103, 3104, 3111, 3117, 3118, 3142, 3568, 3847
Zero-point energy: 951.2 kJ/mol
Entropy at 298.15 K (vibrations below 60 cm^-1 counted as 60): 533.7 J/(mol K)
Rotational constants (GHz): 0.720, 0.421, 0.324